A relaxed molecule, calculated positions (Å). Atoms in the order of the SMILES, hydrogens last

C#CC/C=C/O[C@H](C=C)c1ccncc1:

Bonds of each atom but hydrogen, with their lengths:
C1: C2 1.206, H16 1.061
C2: C1 1.206, C3 1.461
C3: C2 1.461, C4 1.506, H17 1.093, H18 1.092
C4: C3 1.506, C5 1.332, H19 1.082
C5: C4 1.332, O6 1.361, H20 1.080
O6: C5 1.361, C7 1.424
C7: O6 1.424, C8 1.504, C10 1.507, H21 1.097
C8: C7 1.504, C9 1.331, H22 1.083
C9: C8 1.331, H23 1.081, H24 1.080
C10: C7 1.507, C11 1.390, C15 1.389
C11: C10 1.390, C12 1.390, H25 1.083
C12: C11 1.390, N13 1.335, H26 1.082
N13: C12 1.335, C14 1.336
C14: N13 1.336, C15 1.390, H27 1.082
C15: C10 1.389, C14 1.390, H28 1.081

Double bonds: C4=C5, C8=C9
Triple bond: C1#C2
Aromatic bonds: C10:C11, C10:C15, C11:C12, C12:N13, N13:C14, C14:C15

atom x y z
C1 -3.825 -1.546 3.098
C2 -3.460 -1.490 1.950
C3 -3.016 -1.417 0.560
C4 -1.553 -1.106 0.383
C5 -0.720 -0.921 1.406
O6 0.613 -0.650 1.362
C7 1.232 -0.639 0.080
C8 2.708 -0.758 0.346
C9 3.650 0.036 -0.157
C10 0.868 0.586 -0.718
C11 0.811 0.539 -2.106
C12 0.519 1.702 -2.809
N13 0.282 2.880 -2.227
C14 0.337 2.911 -0.892
C15 0.625 1.806 -0.100
H16 -4.160 -1.596 4.103
H17 -3.250 -2.365 0.070
H18 -3.612 -0.659 0.047
H19 -1.219 -1.019 -0.642
H20 -1.060 -0.974 2.430
H21 0.902 -1.530 -0.468
H22 2.973 -1.579 1.001
H23 3.411 0.864 -0.809
H24 4.691 -0.133 0.076
H25 0.991 -0.387 -2.637
H26 0.469 1.688 -3.890
H27 0.141 3.871 -0.433
H28 0.651 1.889 0.977